## Conformers, calculated (isolated molecules, atoms numbered as in the SMILES, hydrogens last, machine-learned potential, ±0.1 kcal/mol)

### CC(=O)NC(=S)NCCO

conformer: shape | ΔE (kcal/mol)
1: C1-C2-N4-C5 179°; C2-N4-C5-S6 -179°; N4-C5-N7-C8 -178°; C5-N7-C8-C9 92°; N7-C8-C9-O10 -53°; hydrogen bond N7-H···O3 1.84 Å | 0.00
2: C1-C2-N4-C5 -180°; C2-N4-C5-S6 178°; N4-C5-N7-C8 180°; C5-N7-C8-C9 -85°; N7-C8-C9-O10 -62°; hydrogen bond N7-H···O3 1.85 Å | 0.47
3: C1-C2-N4-C5 178°; C2-N4-C5-S6 179°; N4-C5-N7-C8 178°; C5-N7-C8-C9 -87°; N7-C8-C9-O10 -65°; hydrogen bond N7-H···O3 1.86 Å | 0.56
4: C1-C2-N4-C5 177°; C2-N4-C5-S6 -179°; N4-C5-N7-C8 -177°; C5-N7-C8-C9 87°; N7-C8-C9-O10 61°; hydrogen bond N7-H···O3 1.85 Å | 1.29
5: C1-C2-N4-C5 177°; C2-N4-C5-S6 -179°; N4-C5-N7-C8 180°; C5-N7-C8-C9 86°; N7-C8-C9-O10 180°; hydrogen bond N7-H···O3 1.84 Å | 2.25

### CC(=O)NC(=S)NCCl

1: C1-C2-N4-C5 -176°; C2-N4-C5-S6 177°; N4-C5-N7-C8 175°; C5-N7-C8-Cl9 -87°; hydrogen bond N7-H···O3 1.84 Å | 0.00
2: C1-C2-N4-C5 179°; C2-N4-C5-S6 -180°; N4-C5-N7-C8 179°; C5-N7-C8-Cl9 -177°; hydrogen bond N7-H···O3 1.86 Å | 1.72

### CC(=O)NC(=S)NCO

1: C1-C2-N4-C5 179°; C2-N4-C5-S6 179°; N4-C5-N7-C8 179°; C5-N7-C8-O9 -70°; N7-C8-O9-H17 70°; hydrogen bond N7-H···O3 1.87 Å | 0.00
2: C1-C2-N4-C5 -177°; C2-N4-C5-S6 178°; N4-C5-N7-C8 179°; C5-N7-C8-O9 -70°; N7-C8-O9-H17 70°; hydrogen bond N7-H···O3 1.87 Å | 0.00
3: C1-C2-N4-C5 -179°; C2-N4-C5-S6 -180°; N4-C5-N7-C8 -179°; C5-N7-C8-O9 180°; N7-C8-O9-H17 -179°; hydrogen bond N7-H···O3 1.88 Å | 5.45
4: C1-C2-N4-C5 -159°; C2-N4-C5-S6 129°; N4-C5-N7-C8 -15°; C5-N7-C8-O9 117°; N7-C8-O9-H17 -69°; hydrogen bond O9-H···O3 1.94 Å | 7.54